Conformers, computed (isolated molecules, atoms numbered as in the SMILES, hydrogens last, ±0.4 kJ/mol):

C#CCc1ccc([Si](C)(C)C)[nH]1:

conformer: shape | relative energy (kJ/mol)
- 1: C2-C3-C4-C5 161°; C6-C7-Si8-C9 112° | 0.0
- 2: C2-C3-C4-C5 159°; C6-C7-Si8-C9 -40° | 0.5
- 3: C2-C3-C4-C5 -166°; C6-C7-Si8-C9 81° | 0.5
- 4: C2-C3-C4-C5 0°; C6-C7-Si8-C9 112° | 6.3

N#Cc1ccc(COCN)cc1:

- 1: C5-C6-C7-O8 0°; C6-C7-O8-C9 179°; C7-O8-C9-N10 -180°; O8-C9-N10-H19 -60° | 0.0
- 2: C5-C6-C7-O8 141°; C6-C7-O8-C9 -74°; C7-O8-C9-N10 180°; O8-C9-N10-H19 -63° | 0.4
- 3: C5-C6-C7-O8 79°; C6-C7-O8-C9 -179°; C7-O8-C9-N10 180°; O8-C9-N10-H19 -60° | 3.0
- 4: C5-C6-C7-O8 -137°; C6-C7-O8-C9 69°; C7-O8-C9-N10 63°; O8-C9-N10-H19 82° | 4.7